**Molecules in contact (calculated, gas phase, best geometry found, against the relaxed molecules far apart, machine-learned potential, ±0.1 kcal/mol)**

pair	energy gained on contact (kcal/mol)	closest contact
CCC(C)(C)[SiH3] with methanol (CO)	2.8	H···H 2.04 Å
N=C[C@@H]1CO1 with fluorobenzene (Fc1ccccc1)	3.0	N···H 2.65 Å
C[C@@H](O)[SiH3] with acetylene (C#C)	3.2	O···H 2.15 Å
CCCC#CF with toluene (Cc1ccccc1)	4.4	H···H 2.68 Å
N[SiH2]CCCO with hydrogen cyanide (C#N)	5.5	N···H 2.11 Å
CC=C=CBr with formamide (NC=O)	5.6	H···O 2.60 Å
NCC#[N+][O-] with ethanol (CCO)	6.3	N···H 1.98 Å
O=C/C=C/[SiH3] with hydrogen fluoride (F)	9.6	O···H 1.69 Å